Electron affinities of radicals (computed, isolated molecules, 298.15 K, machine-learned potential, ±2 kJ/mol)

radical: anion | electron affinity (kJ/mol)
[O]CC(Br)c1ccccc1: [O-]CC(Br)c1ccccc1 | 246
C#C[CH]C(=O)c1cccc(C#N)c1: C#C[CH-]C(=O)c1cccc(C#N)c1 | 259
[C]#CCC(=O)c1cccc(C#N)c1: [C-]#CCC(=O)c1cccc(C#N)c1 | 349